Bond strengths, computed (isolated molecules, 298.15 K, some bonds left out, machine-learned potential, ±0.02 eV)

CC(=O)Oc1ccc(Cc2ccccc2)[nH]1:

| bond | radicals formed | bond dissociation enthalpy (eV) |
| --- | --- | --- |
| C-C | methyl radical, [CH3] + O=[C]Oc1ccc(Cc2ccccc2)[nH]1 | 4.126 |
| C-O | acetyl radical, C[C]=O + [O]c1ccc(Cc2ccccc2)[nH]1 | 2.469 |
| C-O | CC([O])=O + [c]1ccc(Cc2ccccc2)[nH]1 | 4.589 |
| C-C | CC(=O)Oc1cc[c][nH]1 + benzyl radical, [CH2]c1ccccc1 | 4.299 |
| C-C | [CH2]c1ccc(OC(C)=O)[nH]1 + phenyl radical, [c]1ccccc1 | 3.816 |
| C-H | [CH2]C(=O)Oc1ccc(Cc2ccccc2)[nH]1 + hydrogen atom, [H] | 4.238 |
| C-H | CC(=O)Oc1[c]cc(Cc2ccccc2)[nH]1 + hydrogen atom, [H] | 5.232 |
| C-H | CC(=O)Oc1c[c]c(Cc2ccccc2)[nH]1 + hydrogen atom, [H] | 5.181 |
| C-H | CC(=O)Oc1ccc([CH]c2ccccc2)[nH]1 + hydrogen atom, [H] | 3.437 |
| C-H | CC(=O)Oc1ccc(Cc2[c]cccc2)[nH]1 + hydrogen atom, [H] | 4.883 |
| C-H | CC(=O)Oc1ccc(Cc2c[c]ccc2)[nH]1 + hydrogen atom, [H] | 4.876 |
| C-H | CC(=O)Oc1ccc(Cc2cc[c]cc2)[nH]1 + hydrogen atom, [H] | 4.893 |
| N-H | CC(=O)OC1=CC=C(Cc2ccccc2)[N]1 + hydrogen atom, [H] | 3.726 |

O=Cc1ncccc1[N+](=O)[O-]:

| bond | radicals formed | bond dissociation enthalpy (eV) |
| --- | --- | --- |
| C-C | formyl radical, [CH]=O + O=[N+]([O-])c1[c]nccc1 | 3.809 |
| C-H | O=Cc1n[c]ccc1[N+](=O)[O-] + hydrogen atom, [H] | 4.728 |
| C-H | O=Cc1nc[c]cc1[N+](=O)[O-] + hydrogen atom, [H] | 4.958 |
| C-H | O=Cc1ncc[c]c1[N+](=O)[O-] + hydrogen atom, [H] | 4.978 |
| C-N | O=Cc1[c]cccn1 + O=[N+][O-] | 2.842 |

CC(C)C(C)(C)CC(=O)O:

| bond | radicals formed | bond dissociation enthalpy (eV) |
| --- | --- | --- |
| C-C | methyl radical, [CH3] + C[CH]C(C)(C)CC(=O)O | 3.743 |
| C-C | isopropyl radical, C[CH]C + C[C](C)CC(=O)O | 3.528 |
| C-C | C[C](CC(=O)O)C(C)C + methyl radical, [CH3] | 3.675 |
| C-C | C[C](C)C(C)C + [CH2]C(=O)O | 3.517 |
| C-C | [CH2]C(C)(C)C(C)C + O=[C]O | 3.991 |
| C-O | CC(C)C(C)(C)C[C]=O + hydroxyl radical, [OH] | 4.697 |
| C-H | [CH2]C(C)C(C)(C)CC(=O)O + hydrogen atom, [H] | 4.374 |
| C-H | C[C](C)C(C)(C)CC(=O)O + hydrogen atom, [H] | 4.176 |
| C-H | [CH2]C(C)(CC(=O)O)C(C)C + hydrogen atom, [H] | 4.419 |
| C-H | CC(C)C(C)(C)[CH]C(=O)O + hydrogen atom, [H] | 4.063 |
| O-H | CC(C)C(C)(C)CC([O])=O + hydrogen atom, [H] | 4.700 |

CCc1ccc2ccc(C(C)(C)C)nc2c1:

| bond | radicals formed | bond dissociation enthalpy (eV) |
| --- | --- | --- |
| C-C | methyl radical, [CH3] + [CH2]c1ccc2ccc(C(C)(C)C)nc2c1 | 3.336 |
| C-C | ethyl radical, [CH2]C + CC(C)(C)c1ccc2cc[c]cc2n1 | 4.444 |
| C-C | CCc1ccc2cc[c]nc2c1 + tert-butyl radical, C[C](C)C | 4.104 |
| C-C | CCc1ccc2ccc([C](C)C)nc2c1 + methyl radical, [CH3] | 3.264 |
| C-H | [CH2]Cc1ccc2ccc(C(C)(C)C)nc2c1 + hydrogen atom, [H] | 4.404 |
| C-H | C[CH]c1ccc2ccc(C(C)(C)C)nc2c1 + hydrogen atom, [H] | 3.750 |
| C-H | CCc1[c]cc2ccc(C(C)(C)C)nc2c1 + hydrogen atom, [H] | 4.887 |
| C-H | CCc1c[c]c2ccc(C(C)(C)C)nc2c1 + hydrogen atom, [H] | 4.880 |
| C-H | CCc1ccc2[c]cc(C(C)(C)C)nc2c1 + hydrogen atom, [H] | 4.854 |
| C-H | CCc1ccc2c[c]c(C(C)(C)C)nc2c1 + hydrogen atom, [H] | 4.841 |
| C-H | [CH2]C(C)(C)c1ccc2ccc(CC)cc2n1 + hydrogen atom, [H] | 4.418 |
| C-H | CCc1[c]c2nc(C(C)(C)C)ccc2cc1 + hydrogen atom, [H] | 4.974 |